Calculated conformers (gas phase, atoms numbered as in the SMILES, hydrogens last, machine-learned potential, ±0.1 kcal/mol)

NCc1cccc(C(=O)CC(F)(F)F)c1:

conformer	shape	relative energy (kcal/mol)
1	H16-N1-C2-C3 173°; N1-C2-C3-C4 143°; C6-C7-C8-O9 -2°; C7-C8-C10-C11 -179°; C8-C10-C11-F12 61°	0.00
2	H16-N1-C2-C3 69°; N1-C2-C3-C4 -155°; C6-C7-C8-O9 -3°; C7-C8-C10-C11 -88°; C8-C10-C11-F12 64°	0.10
3	H16-N1-C2-C3 67°; N1-C2-C3-C4 42°; C6-C7-C8-O9 -179°; C7-C8-C10-C11 -178°; C8-C10-C11-F12 61°	0.22
4	H16-N1-C2-C3 67°; N1-C2-C3-C4 43°; C6-C7-C8-O9 179°; C7-C8-C10-C11 -88°; C8-C10-C11-F12 65°	0.31
5	H16-N1-C2-C3 -59°; N1-C2-C3-C4 -91°; C6-C7-C8-O9 177°; C7-C8-C10-C11 -87°; C8-C10-C11-F12 -177°	0.84

NCc1cccc(C(=O)CCO)c1:

conformer	shape	relative energy (kcal/mol)
1	H14-N1-C2-C3 -68°; N1-C2-C3-C4 -40°; C6-C7-C8-O9 178°; C7-C8-C10-C11 -176°; C8-C10-C11-O12 -64°; hydrogen bond O12-H···O9 2.14 Å	0.00
2	H14-N1-C2-C3 67°; N1-C2-C3-C4 42°; C6-C7-C8-O9 178°; C7-C8-C10-C11 -177°; C8-C10-C11-O12 -64°; hydrogen bond O12-H···O9 2.15 Å	0.02
3	H14-N1-C2-C3 59°; N1-C2-C3-C4 -88°; C6-C7-C8-O9 176°; C7-C8-C10-C11 -176°; C8-C10-C11-O12 -64°; hydrogen bond O12-H···O9 2.15 Å	0.44
4	H14-N1-C2-C3 58°; N1-C2-C3-C4 -91°; C6-C7-C8-O9 0°; C7-C8-C10-C11 179°; C8-C10-C11-O12 63°; hydrogen bond O12-H···O9 2.15 Å	0.61